One bond to hydrogen stretched or pressed: calculated positions (Å) and forces (eV/Å, ±0.009); atoms in the order of the SMILES, hydrogens last

molecule                          bond    relaxed length (Å)  length (Å)  force on H, away from its neighbour (eV/Å)  energy above the relaxed shape (eV)
CC[C@@H](F)c1ccc(C(F)(F)F)cc1     C1–H15  1.090               1.418       -4.449                                      0.986
NC/C(O)=C/CCO                     C2–H12  1.092               1.199       -2.569                                      0.155
NC(=O)[C@@H]1O[C@@H]1c1ccc(N)cc1  C8–H18  1.083               1.299       -4.171                                      0.552
COCC[C@@H](O)[C@H](O)C(F)F        C1–H14  1.093               1.005       3.654                                       0.147

CC[C@@H](F)c1ccc(C(F)(F)F)cc1

24
positions, forces
C -2.088 -3.364 0.388 -1.023 -0.458 -3.297
C -1.024 -2.277 0.415 -0.139 -0.065 -0.397
C -1.541 -0.950 -0.105 -0.001 0.013 -0.059
F -2.586 -0.535 0.716 -0.011 -0.004 0.019
C -0.479 0.113 -0.139 0.024 0.019 0.013
C -0.383 1.068 0.867 -0.022 -0.007 0.014
C 0.628 2.021 0.834 -0.006 0.014 0.023
C 1.546 2.019 -0.208 -0.008 -0.009 -0.008
C 2.659 3.023 -0.222 -0.005 0.016 -0.020
F 3.039 3.331 -1.467 0.000 -0.005 -0.008
F 2.312 4.164 0.383 0.006 -0.001 0.006
F 3.749 2.565 0.412 0.006 -0.011 0.013
C 1.459 1.068 -1.220 0.010 0.009 0.015
C 0.446 0.122 -1.182 -0.016 0.002 0.017
H -2.547 -3.584 -0.935 1.412 0.684 4.163
H -2.943 -3.083 1.000 -0.134 -0.023 -0.289
H -1.691 -4.303 0.766 -0.075 -0.085 -0.283
H -0.168 -2.564 -0.199 -0.004 0.006 0.023
H -0.650 -2.118 1.428 -0.056 -0.053 0.055
H -1.967 -1.079 -1.104 0.022 -0.028 0.042
H -1.110 1.075 1.667 0.015 -0.002 -0.011
H 0.696 2.768 1.612 -0.001 -0.008 -0.011
H 2.167 1.079 -2.034 0.006 0.000 -0.010
H 0.369 -0.610 -1.976 -0.001 -0.001 -0.009

NC/C(O)=C/CCO

19
positions, forces
N -1.039 -1.729 -2.025 0.030 -0.092 0.097
C -1.152 -1.717 -0.563 0.506 -2.076 0.692
C -0.126 -0.770 -0.013 0.005 -0.155 -0.034
O 1.075 -0.825 -0.669 -0.004 0.029 0.004
C -0.303 0.041 1.029 -0.004 0.021 0.022
C 0.766 0.946 1.572 -0.002 -0.003 0.002
C 0.851 2.275 0.832 -0.007 -0.004 0.000
O 1.250 2.129 -0.520 0.000 -0.006 -0.004
H -1.473 -0.908 -2.425 -0.010 0.017 0.015
H -1.494 -2.539 -2.418 -0.004 -0.001 -0.008
H -2.139 -1.446 -0.185 0.026 -0.100 0.031
H -0.900 -2.826 -0.182 -0.539 2.375 -0.819
H 0.881 -1.268 -1.511 0.004 -0.012 0.004
H -1.281 0.046 1.490 -0.007 -0.004 0.006
H 1.739 0.454 1.513 -0.012 0.003 0.000
H 0.571 1.151 2.625 0.005 -0.005 -0.009
H 1.572 2.921 1.337 0.001 0.007 -0.002
H -0.123 2.773 0.859 0.009 0.000 0.000
H 1.345 1.191 -0.711 0.002 0.006 0.004

NC(=O)[C@@H]1O[C@@H]1c1ccc(N)cc1

23
positions, forces
N -1.790 -0.798 1.961 -0.006 0.015 0.000
C -0.837 -1.752 1.955 0.020 0.023 0.014
O -1.010 -2.908 1.618 -0.005 -0.029 -0.010
C 0.515 -1.296 2.424 -0.005 -0.014 0.022
O 0.667 0.085 2.756 0.011 -0.020 -0.028
C 1.329 -0.410 1.581 -0.005 0.000 0.043
C 0.845 0.090 0.268 0.046 0.157 0.209
C 0.637 1.452 0.060 0.595 2.338 2.803
C 0.205 1.924 -1.170 0.013 0.241 0.120
C -0.023 1.040 -2.227 0.014 -0.063 0.027
N -0.397 1.518 -3.483 -0.007 -0.031 -0.009
C 0.187 -0.325 -2.020 -0.002 -0.008 -0.003
C 0.614 -0.792 -0.785 -0.030 0.077 -0.059
H -1.528 0.152 2.154 0.002 -0.002 -0.004
H -2.679 -1.007 1.546 -0.001 -0.001 -0.002
H 1.010 -1.998 3.083 -0.005 0.003 -0.008
H 2.404 -0.483 1.708 -0.005 0.009 -0.012
H 0.838 2.285 1.036 -0.648 -2.687 -3.124
H 0.050 2.986 -1.318 -0.001 -0.034 -0.013
H -0.878 0.846 -4.058 0.017 0.028 0.022
H -0.877 2.402 -3.468 -0.008 0.014 -0.002
H 0.009 -1.022 -2.828 0.000 -0.004 -0.001
H 0.748 -1.855 -0.633 0.007 -0.012 0.015

COCC[C@@H](O)[C@H](O)C(F)F

23
positions, forces
C 0.040 -2.681 2.292 2.389 -1.452 -1.999
O 0.287 -1.846 1.180 0.056 0.049 -0.103
C -0.884 -1.635 0.406 0.024 0.019 0.001
C -0.557 -0.698 -0.737 0.012 -0.002 0.003
C -0.081 0.667 -0.262 -0.004 -0.011 -0.003
O 1.194 0.595 0.369 -0.006 -0.018 0.016
C 0.115 1.634 -1.422 -0.027 0.017 -0.009
O 1.177 1.218 -2.244 0.007 -0.002 -0.009
C 0.383 3.039 -0.912 -0.023 0.011 -0.033
F 0.478 3.896 -1.956 -0.002 -0.023 0.021
F -0.672 3.453 -0.153 0.009 -0.002 0.000
H 0.974 -2.785 2.835 0.035 -0.045 -0.042
H -0.301 -3.667 1.966 0.059 -0.043 -0.039
H -0.656 -2.278 2.895 -2.525 1.489 2.182
H -1.666 -1.205 1.043 -0.012 0.004 -0.007
H -1.247 -2.595 0.026 -0.010 -0.015 -0.002
H -1.462 -0.567 -1.334 -0.005 0.002 -0.004
H 0.201 -1.143 -1.382 -0.009 0.005 0.014
H -0.819 1.088 0.428 -0.005 0.007 0.007
H 1.198 -0.213 0.899 -0.001 0.006 -0.012
H -0.787 1.679 -2.035 0.016 0.002 0.009
H 1.858 0.896 -1.641 0.010 -0.005 0.000
H 1.289 3.113 -0.315 0.012 0.007 0.008